Conformers of CC(C)(CS(N)(=O)=O)[C@@H]1CC[C@@](/C=N/O)(C(=O)OCBr)C1 (computed, gas phase, atoms numbered as in the SMILES, hydrogens last, from a machine-learned potential, ±0.4 kJ/mol)

| conformer | shape | ΔE (kJ/mol) |
| --- | --- | --- |
| 1 | C1-C2-C4-S5 -70°; C2-C4-S5-N6 -88°; C4-S5-N6-H30 97°; C1-C2-C9-C10 -56°; C11-C12-C13-N14 -7°; hydrogen bond N6-H···O17 2.07 Å | 0.0 |
| 2 | C1-C2-C4-S5 174°; C2-C4-S5-N6 171°; C4-S5-N6-H30 120°; C1-C2-C9-C10 65°; C11-C12-C13-N14 4° | 0.3 |
| 3 | C1-C2-C4-S5 176°; C2-C4-S5-N6 174°; C4-S5-N6-H30 121°; C1-C2-C9-C10 64°; C11-C12-C13-N14 -2° | 0.4 |
| 4 | C1-C2-C4-S5 176°; C2-C4-S5-N6 176°; C4-S5-N6-H30 -116°; C1-C2-C9-C10 63°; C11-C12-C13-N14 5° | 7.9 |
| 5 | C1-C2-C4-S5 50°; C2-C4-S5-N6 -78°; C4-S5-N6-H30 -119°; C1-C2-C9-C10 180°; C11-C12-C13-N14 -119° | 10.8 |